Electron affinities of radicals, computed (isolated molecules, 298.15 K, machine-learned potential, ±0.6 kcal/mol)

radical                                 anion                                    electron affinity (kcal/mol)
CC(=O)CC=NOC(=O)[CH]c1cccs1             CC(=O)CC=NOC(=O)[CH-]c1cccs1             51.7
C#CCC([CH]C=O)CCCl                      C#CCC([CH-]C=O)CCCl                      53.5
CCc1cccc2c1[N]C(C1CC1)=C2               CCc1cccc2cc(C3CC3)[n-]c12                56.1
[CH2]C(=O)CC=NOC(=O)Cc1cccs1            [CH2-]C(=O)CC=NOC(=O)Cc1cccs1            56.6
CC(=O)[CH]C=NOC(=O)Cc1cccs1             CC(=O)[CH-]C=NOC(=O)Cc1cccs1             65.0
[NH]C(=S)CCc1ccccc1                     [NH-]C(=S)CCc1ccccc1                     67.3
[NH]C(=O)c1ccc(OCc2ccccc2)cc1N(N)B(O)O  [NH-]C(=O)c1ccc(OCc2ccccc2)cc1N(N)B(O)O  68.5
NC(=O)c1ccc(OCc2ccccc2)cc1N(N)B([O])O   NC(=O)c1ccc(OCc2ccccc2)cc1N(N)B([O-])O   69.5
[NH]C(=O)c1cccc(C=CCC2CC2)c1            [NH-]C(=O)c1cccc(C=CCC2CC2)c1            70.7
[C]#CCC(CC=O)CCCl                       [C-]#CCC(CC=O)CCCl                       76.7
Cc1cccc(C(=O)[CH]C(=O)O)c1              Cc1cccc(C(=O)[CH-]C(=O)O)c1              77.3
Cc1cccc(C(=O)CC([O])=O)c1               Cc1cccc(C(=O)CC(=O)[O-])c1               88.5